Computed geometry (gas phase, Å, at the energy minimum)

43
C16H19FN4O2S
C 2.4122 -0.6015 5.4123
N 1.1003 1.0985 2.4174
C -0.8090 -1.8715 -3.3679
C 0.1434 0.0073 -0.0334
N -2.1122 0.5333 -0.8356
H -1.5105 3.0322 -0.1452
C 1.6707 0.2370 4.5950
H 0.9169 0.8862 5.0225
C -0.8856 2.2623 0.2989
H -1.3468 1.9388 1.2315
C -0.2243 -0.8021 -5.2698
H -4.2284 -0.7935 -0.8991
H -0.8688 1.2511 -5.4110
C -3.6545 -1.1328 -1.7583
H 0.6658 1.8485 2.9297
C 2.8581 -0.5864 2.6655
H -0.3214 1.4108 -1.5909
C -1.4720 -0.7329 -2.9132
H 2.6456 1.7541 1.1356
O 1.4612 0.4933 0.1702
H 0.2719 -0.8202 -6.2302
H -1.7469 -1.4829 -0.9453
H 4.3483 -2.0657 3.0612
N -1.4923 0.3863 -3.6449
C 3.5994 -1.4202 3.4984
H 3.0194 -0.6035 1.5981
H -3.7213 -2.2158 -1.8595
C -2.1955 -0.7196 -1.5853
C -0.7625 1.0731 -0.6452
C 1.5789 1.5172 1.1263
H 2.2320 -0.5984 6.4782
C 1.8875 0.2553 3.2129
S 0.7208 3.0288 0.6117
C -0.8623 0.3466 -4.8184
N -0.1889 -1.9204 -4.5449
C 3.3852 -1.4373 4.8700
F -4.2066 -0.5872 -2.9014
H 3.9633 -2.0896 5.5077
H -0.7777 -2.7684 -2.7606
H 0.2764 -0.8353 -0.7084
O -2.9076 1.5235 -1.4837
H -0.2866 -0.3476 0.9076
H -2.5754 1.5484 -2.3986

Structure: ON([C@@H]1CO[C@H](Nc2ccccc2)SC1)[C@@H](CF)c1cnccn1

43
C16H19FN4O2S
S 3.1352 -0.5665 1.5025
H -0.9640 -0.5889 1.3126
N 1.9445 1.8112 1.2309
C 0.0392 -0.3044 1.0111
C 1.4772 3.0400 1.7150
H 2.7486 -1.9280 -0.3749
H 0.7918 -2.3152 1.0868
H -1.0676 -4.2195 -0.2900
H -0.6042 4.4099 4.0084
C 2.2096 -1.0797 0.0377
H 0.2022 6.4960 2.9437
N -3.7177 -2.0164 -3.7151
C 0.7787 -1.4808 0.3794
C -3.1778 -1.9466 -2.5023
C -1.6996 -3.3716 -0.0370
H -2.7469 -3.6154 -0.2148
H -0.0092 0.5271 0.3018
C 1.9367 0.6572 2.0934
H -1.7752 -1.2765 -0.3860
H 2.2282 0.9057 3.1168
N 0.1415 -1.8576 -0.8873
C -1.8365 -2.2468 -2.2513
H -0.9088 -2.9918 -5.2702
O 0.6508 0.1102 2.2233
F -1.5550 -3.1082 1.3179
H -3.3150 -2.4555 -5.6934
H 2.1927 -0.2825 -0.7054
C 1.9263 4.2203 1.1124
H 2.6393 4.1631 0.2994
C -1.5637 -2.6917 -4.4638
O 0.8078 -3.0710 -1.2837
H 0.1792 2.2165 3.2187
H -3.8277 -1.6295 -1.6956
C 0.5560 3.1194 2.7620
H 1.8315 6.3534 1.0758
C 0.1083 4.3639 3.1963
C -2.8977 -2.3933 -4.6982
C 1.4691 5.4529 1.5518
N -1.0282 -2.6235 -3.2432
C 0.5563 5.5351 2.6002
H 0.6438 -3.0630 -2.2388
H 2.7927 1.8845 0.6933
C -1.2923 -2.1427 -0.8402

Structure: ON([C@@H]1CO[C@H](Nc2ccccc2)SC1)[C@H](CF)c1cnccn1